**Computed enthalpies of isomers (isolated molecules, 298.15 K, from a machine-learned potential, ±0.009 eV)**

C7H10FNOS:

isomer	enthalpy above the lowest of these (eV)
C=C[C@H](S/C=C/CF)C(N)=O	0.000
C=C[C@H](S/C=C\CF)C(N)=O	0.009

C12H15N:

isomer	enthalpy above the lowest of these (eV)
C=C(/C=C/c1ccc(C)cc1)CN	0.000
C=C(/C=C\c1ccc(C)cc1)CN	0.204

C8H14O2:

isomer	enthalpy above the lowest of these (eV)
C#C[C@H](O)[C@@H](O)CC(C)C	0.000
C#C[C@H](O)[C@H](O)CC(C)C	0.004